## Conformers of CC(=O)[C@@H]1C[C@H](C(N)=O)CCC1=O, calculated (gas phase, atoms numbered as in the SMILES, hydrogens last, from a machine-learned potential, ±0.1 kcal/mol)

{"conformer": "1", "shape": "C1-C2-C4-C5 153°; C5-C6-C7-N8 83°; C6-C7-N8-H21 -17°", "energy_above_the_lowest_kcal_per_mol": 0.00}
{"conformer": "2", "shape": "C1-C2-C4-C5 -169°; C5-C6-C7-N8 99°; C6-C7-N8-H21 -172°", "energy_above_the_lowest_kcal_per_mol": 0.91}
{"conformer": "3", "shape": "C1-C2-C4-C5 53°; C5-C6-C7-N8 121°; C6-C7-N8-H21 -179°", "energy_above_the_lowest_kcal_per_mol": 1.15}